# Proton affinities of CCC1CC(C(N)=O)CCC1=O (computed, gas phase, 298.15 K, machine-learned potential, ±2 kJ/mol)

ion formed	atom	proton affinity (kJ/mol)
CCC1CC(C(N)=[OH+])CCC1=O	O	872